Distorted molecules, computed positions (Å) and forces (eV/Å, ±0.009). Atoms in the order of the SMILES, hydrogens last

## COC/C=N\C(=O)CC=O

Energy above the relaxed shape: 4.537 eV

Positions:
C1 1.218 -0.529 -1.695
O2 0.688 -0.563 -0.431
C3 1.357 -0.985 0.620
C4 0.555 -0.829 1.948
N5 -0.405 0.125 2.079
C6 -0.524 1.047 1.185
O7 0.028 1.929 0.977
C8 -1.973 0.757 0.440
C9 -1.596 0.976 -1.131
O10 -2.254 0.443 -2.022
H11 1.711 -1.560 -1.816
H12 0.535 -0.239 -2.364
H13 2.042 0.092 -1.513
H14 1.614 -1.982 0.502
H15 2.285 -0.436 0.740
H16 0.848 -1.405 2.842
H17 -2.329 -0.079 0.512
H18 -2.578 1.440 0.754
H19 -1.066 1.923 -1.273

Forces:
C1 4.598 -3.707 3.281
O2 -5.221 1.336 -0.150
C3 0.813 0.639 2.663
C4 -2.177 3.257 -0.420
N5 5.151 -6.690 3.936
C6 -13.608 -12.722 -0.853
O7 10.424 15.698 -3.309
C8 9.641 5.096 -4.809
C9 -3.946 0.499 1.603
O10 1.744 0.247 0.964
H11 -0.945 1.114 -0.914
H12 -2.367 0.903 -2.522
H13 1.467 1.538 -1.245
H14 0.667 -2.407 0.029
H15 0.633 0.306 0.295
H16 -0.524 0.014 -0.734
H17 -3.595 -9.237 1.153
H18 -3.629 4.430 1.502
H19 0.876 -0.314 -0.470

## COC(=O)[C@H]1CCC=C1[S@@](C)=O

Energy above the relaxed shape: 0.302 eV

Positions:
C1 1.266 2.235 -2.144
O2 0.343 1.519 -1.400
C3 0.476 0.195 -1.416
O4 1.320 -0.349 -2.077
C5 -0.501 -0.473 -0.468
C6 -0.649 -1.970 -0.687
C7 0.287 -2.654 0.350
C8 0.464 -1.520 1.394
C9 0.004 -0.405 0.934
S10 0.252 1.116 1.850
C11 -1.479 1.660 1.838
O12 0.548 0.715 3.231
H13 1.029 3.281 -2.090
H14 1.263 1.946 -3.229
H15 2.255 2.037 -1.771
H16 -1.435 0.053 -0.633
H17 -1.659 -2.260 -0.516
H18 -0.333 -2.268 -1.682
H19 1.261 -2.905 -0.023
H20 -0.165 -3.548 0.828
H21 0.877 -1.687 2.359
H22 -1.499 2.541 2.446
H23 -2.081 0.857 2.295
H24 -1.749 1.839 0.822

Forces:
C1 0.996 0.015 -2.078
O2 -1.547 0.060 0.854
C3 0.576 -0.359 -0.049
O4 -0.008 -0.436 -0.052
C5 -0.125 0.307 -0.806
C6 1.516 -0.700 -0.206
C7 -1.002 0.780 1.485
C8 0.190 -3.175 -0.390
C9 -0.422 2.874 -0.073
S10 -0.489 -0.004 -0.511
C11 0.427 -1.217 0.526
O12 0.260 -0.152 0.636
H13 -0.203 0.329 0.317
H14 -0.130 0.082 1.003
H15 0.465 0.096 0.124
H16 -0.282 0.068 0.255
H17 -0.738 -0.237 0.104
H18 -0.266 0.108 -0.183
H19 0.389 -0.244 -0.435
H20 0.304 0.476 -0.438
H21 0.359 0.127 0.576
H22 -0.126 0.533 0.190
H23 0.215 0.364 -0.206
H24 -0.358 0.304 -0.645

## C/N=C(\CCCO)OC

Energy above the relaxed shape: 7.421 eV

Positions:
C1 1.107 1.104 -2.115
N2 1.410 0.539 -0.789
C3 0.477 0.599 -0.050
C4 -1.082 0.878 -0.008
C5 -1.948 -0.254 -0.396
C6 -1.362 -1.551 0.492
O7 -1.530 -1.457 1.783
O8 0.683 0.090 1.323
C9 2.189 -0.336 1.570
H10 0.209 0.571 -2.407
H11 0.781 2.288 -2.023
H12 1.656 0.943 -2.836
H13 -1.158 1.644 -0.710
H14 -1.310 1.337 0.921
H15 -2.776 -0.108 -0.546
H16 -1.503 -0.614 -1.366
H17 -2.128 -2.286 0.342
H18 -0.531 -1.849 0.312
H19 -0.794 -0.739 1.977
H20 2.870 0.632 1.069
H21 2.485 -0.909 0.798
H22 2.216 -0.332 2.537

Forces:
C1 -7.661 3.601 6.928
N2 3.636 1.164 -4.443
C3 -5.015 -2.217 7.606
C4 2.339 1.136 -0.996
C5 19.336 -6.199 1.736
C6 -13.528 2.945 -1.676
O7 2.547 4.087 5.683
O8 2.868 0.111 -1.430
C9 -2.072 7.360 -6.065
H10 -0.654 0.279 -0.356
H11 1.102 -2.970 -0.374
H12 6.655 -1.317 -6.365
H13 -0.639 1.654 -1.322
H14 -0.076 0.069 1.081
H15 -15.796 2.507 -1.668
H16 -0.670 0.462 0.273
H17 -0.020 -1.148 -1.652
H18 10.111 -2.973 -3.450
H19 -1.940 -1.975 0.581
H20 -1.887 -1.972 2.047
H21 0.629 -3.509 -1.427
H22 0.737 -1.093 5.286